Calculated conformers (gas phase, atoms numbered as in the SMILES, hydrogens last, ±0.1 kcal/mol)

C=C[C@H]1CCC[C@@H](OC)C1:

| conformer | shape | ΔE (kcal/mol) |
| --- | --- | --- |
| 1 | C1-C2-C3-C4 118°; C6-C7-O8-C9 -164°; C2 on C3 equatorial; O8 on C7 equatorial | 0.00 |
| 2 | C1-C2-C3-C4 119°; C6-C7-O8-C9 -76°; C2 on C3 equatorial; O8 on C7 equatorial | 0.09 |
| 3 | C1-C2-C3-C4 -122°; C6-C7-O8-C9 -75°; C2 on C3 equatorial; O8 on C7 equatorial | 0.32 |
| 4 | C1-C2-C3-C4 -119°; C6-C7-O8-C9 -163°; C2 on C3 equatorial; O8 on C7 equatorial | 0.33 |
| 5 | C1-C2-C3-C4 -2°; C6-C7-O8-C9 -165°; C2 on C3 equatorial; O8 on C7 equatorial | 0.41 |

C=C[C@H](COC)C[C@H](C=C)c1ccncc1:

| conformer | shape | ΔE (kcal/mol) |
| --- | --- | --- |
| 1 | C1-C2-C3-C4 -119°; C2-C3-C4-O5 -64°; C3-C4-O5-C6 178°; C2-C3-C7-C8 -67°; C3-C7-C8-C9 -68° | 0.00 |
| 2 | C1-C2-C3-C4 6°; C2-C3-C4-O5 178°; C3-C4-O5-C6 179°; C2-C3-C7-C8 55°; C3-C7-C8-C9 -171° | 0.68 |
| 3 | C1-C2-C3-C4 -124°; C2-C3-C4-O5 -179°; C3-C4-O5-C6 180°; C2-C3-C7-C8 50°; C3-C7-C8-C9 -171° | 0.73 |
| 4 | C1-C2-C3-C4 10°; C2-C3-C4-O5 -75°; C3-C4-O5-C6 179°; C2-C3-C7-C8 -176°; C3-C7-C8-C9 -180° | 1.09 |
| 5 | C1-C2-C3-C4 -109°; C2-C3-C4-O5 176°; C3-C4-O5-C6 179°; C2-C3-C7-C8 -70°; C3-C7-C8-C9 -163° | 1.10 |

C(#C[C@H]1CSC[C@H](SCC2CCC2)C1)c1ccc[nH]1:

| conformer | shape | ΔE (kcal/mol) |
| --- | --- | --- |
| 1 | C6-C7-S8-C9 80°; C7-S8-C9-C10 75°; S8-C9-C10-C11 171°; C2 on C3 axial; S8 on C7 equatorial | 0.00 |
| 2 | C6-C7-S8-C9 161°; C7-S8-C9-C10 -175°; S8-C9-C10-C11 172°; C2 on C3 axial; S8 on C7 equatorial | 0.96 |
| 3 | C6-C7-S8-C9 -60°; C7-S8-C9-C10 -171°; S8-C9-C10-C11 175°; C2 on C3 axial; S8 on C7 equatorial | 1.58 |
| 4 | C6-C7-S8-C9 160°; C7-S8-C9-C10 -173°; S8-C9-C10-C11 55°; C2 on C3 axial; S8 on C7 equatorial | 1.94 |
| 5 | C6-C7-S8-C9 -43°; C7-S8-C9-C10 -67°; S8-C9-C10-C11 -57°; C2 on C3 axial; S8 on C7 equatorial | 2.25 |

OCCn1cnc(COc2nnco2)n1:

| conformer | shape | ΔE (kcal/mol) |
| --- | --- | --- |
| 1 | H16-O1-C2-C3 54°; O1-C2-C3-N4 -73°; C2-C3-N4-C5 -130°; N6-C7-C8-O9 169°; C7-C8-O9-C10 -70°; hydrogen bond O1-H···N15 2.07 Å | 0.00 |
| 2 | H16-O1-C2-C3 56°; O1-C2-C3-N4 -73°; C2-C3-N4-C5 -132°; N6-C7-C8-O9 83°; C7-C8-O9-C10 -177°; hydrogen bond O1-H···N15 2.11 Å | 0.12 |
| 3 | H16-O1-C2-C3 -53°; O1-C2-C3-N4 72°; C2-C3-N4-C5 129°; N6-C7-C8-O9 75°; C7-C8-O9-C10 -177°; hydrogen bond O1-H···N15 2.10 Å | 0.22 |
| 4 | H16-O1-C2-C3 -57°; O1-C2-C3-N4 73°; C2-C3-N4-C5 126°; N6-C7-C8-O9 -39°; C7-C8-O9-C10 -65°; hydrogen bond O1-H···N15 2.12 Å | 0.30 |
| 5 | H16-O1-C2-C3 -53°; O1-C2-C3-N4 72°; C2-C3-N4-C5 130°; N6-C7-C8-O9 171°; C7-C8-O9-C10 -73°; hydrogen bond O1-H···N15 2.08 Å | 0.31 |

N#Cc1ccc(C(=O)C(=O)C(F)F)cc1:

| conformer | shape | ΔE (kcal/mol) |
| --- | --- | --- |
| 1 | C5-C6-C7-O8 -174°; C6-C7-C9-O10 39°; C7-C9-C11-F12 59° | 0.00 |
| 2 | C5-C6-C7-O8 -174°; C6-C7-C9-O10 40°; C7-C9-C11-F12 -76° | 1.67 |
| 3 | C5-C6-C7-O8 178°; C6-C7-C9-O10 -76°; C7-C9-C11-F12 23° | 2.25 |

NNc1ccccc1S(=O)(=O)C1(N)CCCCCC1:

| conformer | shape | ΔE (kcal/mol) |
| --- | --- | --- |
| 1 | H20-N1-N2-C3 78°; N1-N2-C3-C4 -19°; C7-C8-S9-O10 152°; C8-S9-C12-N13 175°; S9-C12-N13-H27 56°; hydrogen bond N2-H···O10 1.96 Å | 0.00 |
| 2 | H20-N1-N2-C3 -144°; N1-N2-C3-C4 19°; C7-C8-S9-O10 -25°; C8-S9-C12-N13 -64°; S9-C12-N13-H27 61°; hydrogen bond N2-H···O11 1.93 Å | 0.43 |
| 3 | H20-N1-N2-C3 -96°; N1-N2-C3-C4 -21°; C7-C8-S9-O10 151°; C8-S9-C12-N13 -61°; S9-C12-N13-H27 62°; hydrogen bond N2-H···O10 1.93 Å | 1.81 |
| 4 | H20-N1-N2-C3 97°; N1-N2-C3-C4 19°; C7-C8-S9-O10 -22°; C8-S9-C12-N13 -175°; S9-C12-N13-H27 -58°; hydrogen bond N2-H···O11 1.95 Å | 2.92 |
| 5 | H20-N1-N2-C3 -41°; N1-N2-C3-C4 -18°; C7-C8-S9-O10 153°; C8-S9-C12-N13 65°; S9-C12-N13-H27 50°; hydrogen bond N2-H···O10 1.94 Å | 3.85 |